# Geometry, calculated (gas phase, Å, at the energy minimum)

## C[C@H](c1ccccc1)c1ccnc(C(F)(F)F)n1, C13H11F3N2

Rotational constants (GHz): 0.767, 0.245, 0.225

29
C13H11F3N2
N 0.285 0.194 -1.687
C -0.678 -0.411 -0.989
H 1.241 1.151 0.517
N 0.630 -1.783 -2.980
H -2.109 2.341 0.521
C -0.325 -0.333 3.720
F 2.567 -0.563 -4.284
C -1.595 1.821 -0.286
H -2.089 -0.627 2.532
C -0.517 0.275 1.385
F 2.904 0.649 -2.539
H -2.303 -0.116 0.317
C 1.971 0.205 -3.385
H 2.561 1.031 2.595
C 0.877 -0.532 -2.630
H -0.655 2.328 -0.485
H 1.564 0.079 4.652
H -0.565 -3.404 -2.543
H -0.768 -0.749 4.613
C 0.799 0.741 1.415
C -1.025 -1.734 -1.264
C -1.345 0.369 0.117
C 0.983 0.133 3.742
C 1.543 0.669 2.586
F 1.466 1.267 -4.019
H -2.207 1.874 -1.186
C -0.341 -2.380 -2.276
C -1.068 -0.264 2.545
H -1.802 -2.234 -0.705

## C[C@H](c1ccccc1)c1ccnc(COc2cnccn2)c1, C18H17N3O

Rotational constants (GHz): 0.351, 0.309, 0.203

39
C18H17N3O
H -0.927 0.758 0.430
C 0.065 2.235 -2.428
N 1.533 0.550 2.106
C 2.110 -0.650 2.275
C 0.795 -3.326 -0.237
C -1.142 0.009 -2.182
C 1.418 -2.645 -1.278
H -2.977 0.206 -1.031
C -2.664 0.067 -2.065
H -3.116 -0.849 -2.442
C 0.768 -1.591 -1.906
H 1.298 -4.145 0.258
C -1.132 -1.895 -0.477
C -0.518 1.269 -1.618
H -3.048 0.909 -2.640
C -0.278 -0.326 3.393
H 0.079 2.124 -3.504
H -2.128 -1.622 -0.157
C 0.350 0.698 2.661
O -0.331 1.853 2.538
H -0.971 -3.467 0.974
H 1.317 2.990 1.987
C 0.649 3.350 -1.833
H 3.080 -0.790 1.817
H 2.410 -2.933 -1.599
N 0.703 3.543 -0.516
C 0.264 2.872 1.736
H -0.270 3.783 1.996
N 0.296 -1.504 3.554
C -0.493 1.484 -0.243
C -0.481 -2.948 0.162
H -1.250 -0.158 3.837
H 1.977 -2.629 3.100
H 1.263 -1.053 -2.706
H 1.106 4.117 -2.445
C -0.514 -1.200 -1.515
H -0.884 -0.034 -3.243
C 0.138 2.610 0.259
C 1.502 -1.666 2.984

## C[C@H](c1ccccc1)c1cn[nH]n1, C10H11N3

Rotational constants (GHz): 1.677, 0.497, 0.467

24
C10H11N3
C -1.700 -0.870 2.466
H -0.413 0.846 2.568
C -2.110 -1.958 1.705
C -0.731 -0.001 1.973
H -1.864 -3.012 -0.150
H 0.983 1.161 -4.214
H -2.133 -0.695 3.441
H 0.933 1.597 0.854
C 2.299 0.038 0.309
H -0.932 2.782 -1.066
H -2.862 -2.635 2.085
C 0.931 0.714 0.211
N 0.705 1.327 -3.265
H 2.491 -0.258 1.339
N -0.205 2.234 -2.956
H 3.087 0.712 -0.021
C -0.161 -0.207 0.719
H 2.329 -0.850 -0.319
C 0.646 1.182 -1.184
N 1.252 0.667 -2.255
C -1.548 -2.169 0.449
C -0.582 -1.299 -0.041
H -0.153 -1.463 -1.021
C -0.263 2.157 -1.628

## C[C@H](c1ccccc1)c1cnccn1, C12H12N2

Rotational constants (GHz): 1.398, 0.425, 0.417

26
C12H12N2
N -0.049 -2.272 -2.782
H -1.343 1.322 0.258
C -2.123 -1.307 -2.128
C -0.890 -1.209 1.844
H -1.689 -2.204 -4.038
H 1.007 -1.550 0.902
C 0.124 -0.930 0.735
C -0.424 -1.300 -0.623
H 1.407 -2.196 -1.326
H -0.598 3.673 0.356
H 3.361 2.378 1.348
H 1.756 4.211 0.900
C -1.314 -1.946 -3.057
N -1.689 -0.983 -0.909
C -0.315 1.555 0.503
H 2.610 0.030 1.255
C 0.582 0.515 0.757
H -3.147 -1.051 -2.368
C 2.331 2.153 1.110
C 1.906 0.828 1.057
C 0.381 -1.942 -1.567
C 0.107 2.877 0.554
H -0.460 -0.953 2.812
H -1.172 -2.261 1.853
H -1.790 -0.618 1.693
C 1.431 3.181 0.859

## C[C@H](c1ccccc1)c1csnn1, C10H10N2S

Rotational constants (GHz): 1.483, 0.409, 0.393

23
C10H10N2S
C 2.377 -1.114 -0.408
H 2.450 1.282 -2.799
H -2.007 -1.144 -1.551
C -1.419 1.686 2.008
C -1.265 0.468 1.399
H -1.684 -1.901 0.014
H 0.689 -1.566 0.837
N -1.159 -0.564 2.291
H -1.576 1.091 -0.581
H 0.131 1.579 -2.009
C 1.072 -0.947 0.037
H 3.004 -1.869 0.045
C 0.761 0.822 -1.557
C 2.880 -0.313 -1.429
C 2.069 0.656 -2.005
N -1.217 -0.211 3.527
C -1.185 0.204 -0.079
C -2.047 -0.998 -0.473
C 0.250 0.026 -0.535
S -1.414 1.452 3.675
H 3.897 -0.444 -1.771
H -1.523 2.650 1.539
H -3.083 -0.844 -0.175

## C[C@H](c1ccccc1)c1ncon1, C10H10N2O

Rotational constants (GHz): 1.647, 0.496, 0.483

23
C10H10N2O
C 2.244 -2.237 -0.748
H -1.770 2.377 -1.243
H -1.037 -1.387 -0.644
C 2.801 -0.989 -0.498
H 0.420 -3.342 -0.995
H 0.365 2.074 -0.052
N -2.110 0.199 1.269
C -2.482 0.475 2.474
O -1.799 1.455 3.058
C -0.287 1.209 -0.178
H -3.266 0.014 3.049
N -0.855 1.877 2.108
H 3.874 -0.873 -0.450
C 1.976 0.116 -0.309
C 0.038 -1.270 -0.614
H 2.881 -3.096 -0.899
H -1.931 0.634 -1.469
H 2.413 1.087 -0.113
C -1.082 1.104 1.084
C 0.860 -2.373 -0.804
C -1.215 1.448 -1.370
H -0.631 1.510 -2.286
C 0.591 -0.011 -0.369